Vibrations, calculated (gas phase, harmonic):

**OC=C=CF, C3H3FO**

Harmonic vibrations (cm^-1): 120, 160, 347, 490, 533, 645, 832, 913, 973, 1103, 1228, 1296, 1373, 1493, 2037, 3209, 3210, 3816
Zero-point energy: 34.0 kcal/mol
Entropy at 298.15 K (vibrations below 60 cm^-1 counted as 60): 306.8 J/(mol K)
Rotational constants (GHz): 24.012, 2.230, 2.173

**[SiH3]C[C@H](Cl)C1CCC1, C6H13ClSi**

Harmonic vibrations (cm^-1): 60, 85, 104, 132, 155, 171, 268, 332, 373, 421, 529, 618, 646, 692, 750, 789, 813, 865, 910, 939, 946, 961, 965, 973, 988, 1034, 1075, 1106, 1151, 1174, 1205, 1224, 1248, 1258, 1262, 1268, 1289, 1292, 1341, 1401, 1446, 1482, 1491, 1517, 2244, 2246, 2275, 3022, 3050, 3053, 3059, 3067, 3072, 3082, 3118, 3127, 3138
Zero-point energy: 109.1 kcal/mol
Entropy at 298.15 K (vibrations below 60 cm^-1 counted as 60): 415.2 J/(mol K)
Rotational constants (GHz): 2.421, 0.785, 0.623